**Electron affinities of radicals (calculated, isolated molecules, 298.15 K, ±1.8 kJ/mol)**

| radical | anion | electron affinity (kJ/mol) |
| --- | --- | --- |
| O=C=C[CH]C(=O)O | O=C=C[CH-]C(=O)O | 156 |
| [O]CC=C=O | O=C=CC[O-] | 220 |
| [O]C(=O)CC=C=O | O=C=CCC(=O)[O-] | 358 |